Relaxed molecules: computed positions (bohr); atoms in no particular order

atom x y z
H1 1.495 0.409 3.197
H2 3.318 -1.782 1.431
C3 1.512 -1.476 2.370
C4 -0.540 -1.743 0.316
H5 3.620 1.915 -6.533
C6 -0.986 4.659 -3.014
C7 1.363 6.418 -6.595
C8 0.856 4.381 -4.878
H9 -2.420 -1.657 6.220
H10 -1.502 -4.356 -2.337
N11 -0.192 -4.152 -0.958
C12 -3.092 -1.491 1.450
H13 -2.033 6.406 -2.874
C14 2.201 2.121 -5.080
C15 1.704 0.155 -3.422
N16 1.774 8.062 -7.978
O17 -0.063 -5.992 4.075
C18 -0.135 0.424 -1.554
S19 1.405 -3.765 4.962
H20 0.360 -0.333 7.666
C21 -0.605 -2.056 7.092
H22 -2.924 2.903 0.060
C23 -1.474 2.684 -1.361
N24 -5.102 -1.274 2.281
H25 2.719 -1.609 -3.575
H26 -0.409 -5.567 0.321
H27 -0.852 -3.287 8.718

Bonds of each atom but hydrogen, with their lengths:
C3: H1 2.059, H2 2.058, C4 2.916, S19 3.460
C4: C3 2.916, N11 2.747, C12 2.804, C18 2.891
C6: C8 2.635, H13 2.042, C23 2.621
C7: C8 2.712, N16 2.187
C8: C6 2.635, C7 2.712, C14 2.638
N11: C4 2.747, H10 1.913, H26 1.920
C12: C4 2.804, N24 2.186
C14: H5 2.041, C8 2.638, C15 2.619
C15: C14 2.619, C18 2.635, H25 2.041
N16: C7 2.187
O17: S19 2.811
C18: C4 2.891, C15 2.635, C23 2.634
S19: C3 3.460, O17 2.811, C21 3.391
C21: H9 2.053, S19 3.391, H20 2.057, H27 2.054
C23: C6 2.621, C18 2.634, H22 2.042
N24: C12 2.186

Double bond: O17=S19
Triple bonds: C7#N16, C12#N24
Aromatic bonds: C6:C8, C6:C23, C8:C14, C14:C15, C15:C18, C18:C23

SMILES: C[S@@](=O)C[C@@](N)(C#N)c1ccc(C#N)cc1

Atoms in the order of the SMILES: C21, S19, O17, C3, C4, N11, C12, N24, C18, C15, C14, C8, C7, N16, C6, C23

---

atom x y z
H1 2.315 0.774 -0.057
H2 0.686 1.473 3.992
H3 2.994 -4.178 -1.660
N4 -1.607 0.518 -0.548
H5 -0.571 -3.315 1.359
O6 0.655 -0.411 -5.121
H7 -3.810 3.442 0.870
O8 2.822 -3.573 -3.381
H9 -1.526 4.065 4.780
C10 0.842 -0.583 -0.587
H11 -2.214 0.955 -2.302
C12 -0.910 2.633 3.472
C13 1.398 -1.501 -3.278
C14 -2.166 2.311 1.307
O15 1.093 -2.610 1.157

Bonds of each atom but hydrogen, with their lengths:
N4: C10 2.685, H11 1.907, C14 2.640
O6: C13 2.266
O8: H3 1.832, C13 2.516
C10: H1 2.072, N4 2.685, C13 2.897, O15 2.686
C12: H2 2.040, H9 2.035, C14 2.524
C13: O6 2.266, O8 2.516, C10 2.897
C14: N4 2.640, H7 2.043, C12 2.524
O15: H5 1.818, C10 2.686

Double bonds: O6=C13, C12=C14

SMILES: C=CN[C@@H](O)C(=O)O

Atoms in the order of the SMILES: C12, C14, N4, C10, O15, C13, O6, O8

---

atom x y z
H1 2.320 -6.133 5.046
H2 -2.392 4.463 2.345
C3 3.916 -1.184 0.386
H4 -0.283 0.143 2.702
C5 -0.444 3.996 1.768
H6 -2.713 -2.993 0.979
C7 3.268 -3.079 2.190
C8 2.446 0.803 -0.171
H9 -0.968 -3.012 -1.880
C10 -2.559 -2.128 -0.881
N11 -2.269 0.589 -0.618
H12 -4.284 -2.513 -1.934
H13 -1.877 3.824 -2.881
H14 5.725 -1.398 -0.545
C15 -2.189 1.799 -3.089
C16 2.763 -4.705 3.708
H17 -3.998 1.519 -4.022
O18 1.220 5.552 1.782
C19 -0.108 1.262 0.969
H20 3.123 2.164 -1.538
H21 -0.702 1.031 -4.316

Bonds of each atom but hydrogen, with their lengths:
C3: C7 2.695, C8 2.534, H14 2.046
C5: H2 2.085, O18 2.278, C19 2.868
C7: C3 2.695, C16 2.281
C8: C3 2.534, C19 2.834, H20 2.044
C10: H6 2.057, H9 2.076, N11 2.745, H12 2.057
N11: C10 2.745, C15 2.753, C19 2.764
C15: N11 2.753, H13 2.059, H17 2.055, H21 2.075
C16: H1 2.006, C7 2.281
O18: C5 2.278
C19: H4 2.070, C5 2.868, C8 2.834, N11 2.764

Double bonds: C3=C8, C5=O18
Triple bond: C7#C16

SMILES: C#C/C=C\[C@@H](C=O)N(C)C

Atoms in the order of the SMILES: C16, C7, C3, C8, C19, C5, O18, N11, C15, C10

---

atom x y z
H1 -5.517 -1.295 -1.315
H2 1.867 -6.632 0.566
C3 -0.640 4.858 -4.306
H4 -1.674 6.550 -3.769
C5 1.503 -2.929 -1.029
H6 -6.156 0.150 1.661
H7 1.817 2.541 2.245
C8 1.869 -4.622 0.944
O9 -2.675 4.216 1.036
C10 1.777 4.214 -2.803
H11 1.648 0.519 -4.503
C12 -4.728 -0.180 0.218
H13 4.717 -6.006 5.711
H14 2.078 -4.795 7.331
H15 1.721 -7.356 5.223
H16 -0.339 4.856 -6.338
H17 1.217 -3.641 -2.928
C18 2.708 -5.579 5.536
H19 1.701 5.050 -0.929
C20 1.477 -0.325 -0.609
C21 1.867 0.541 1.848
H22 2.530 -0.443 5.714
C23 2.248 -3.760 3.406
H24 3.588 4.624 -3.680
C25 0.949 1.417 -2.780
O26 -6.181 3.907 -2.055
H27 -3.064 -1.067 1.026
C28 -1.789 2.302 -3.451
C29 2.247 -1.159 3.819
S30 -3.946 2.851 -0.938
H31 -2.824 1.197 -4.845

Bonds of each atom but hydrogen, with their lengths:
C3: H4 2.054, C10 2.918, H16 2.054, C28 2.930
C5: C8 2.625, H17 2.048, C20 2.638
C8: H2 2.045, C5 2.625, C23 2.636
O9: S30 2.716
C10: C3 2.918, H19 2.053, H24 2.054, C25 2.917
C12: H1 2.053, H6 2.057, H27 2.051, S30 3.337
C18: H13 2.061, H14 2.058, H15 2.057, C23 2.839
C20: C5 2.638, C21 2.634, C25 2.833
C21: H7 2.040, C20 2.634, C29 2.630
C23: C8 2.636, C18 2.839, C29 2.634
C25: C10 2.917, H11 2.065, C20 2.833, C28 2.955
O26: S30 2.713
C28: C3 2.930, C25 2.955, S30 3.357, H31 2.058
C29: C21 2.630, H22 2.045, C23 2.634
S30: O9 2.716, C12 3.337, O26 2.713, C28 3.357

Double bonds: O9=S30, O26=S30
Aromatic bonds: C5:C8, C5:C20, C8:C23, C20:C21, C21:C29, C23:C29

SMILES: Cc1ccc([C@@H]2CC[C@@H]2S(C)(=O)=O)cc1

Atoms in the order of the SMILES: C18, C23, C8, C5, C20, C25, C10, C3, C28, S30, C12, O9, O26, C21, C29

---

atom x y z
H1 0.933 -3.227 -5.086
C2 -2.962 4.434 2.840
H3 -1.252 2.261 6.134
H4 -1.703 3.626 -1.187
C5 2.569 -3.423 -3.861
C6 4.708 -1.730 -4.712
H7 -4.429 1.973 -0.145
H8 -4.766 5.374 3.133
H9 -1.447 5.817 3.004
Cl10 3.690 1.489 -4.830
O11 3.374 -2.690 0.535
C12 -2.387 2.056 4.434
H13 -3.468 -2.371 1.638
C14 -1.118 0.907 2.070
H15 3.218 -5.381 -3.928
H16 -0.457 -3.005 3.005
H17 0.886 1.372 2.037
H18 -4.122 1.043 4.898
C19 -1.473 -1.877 1.616
H20 6.275 -1.809 -3.392
C21 1.859 -2.853 -1.160
O22 -0.636 -2.567 -0.886
C23 -2.635 2.798 0.446
H24 5.344 -2.218 -6.599

Bonds of each atom but hydrogen, with their lengths:
C2: H8 2.055, H9 2.058, C12 2.920, C23 2.918
C5: H1 2.053, C6 2.858, H15 2.064, C21 2.850
C6: C5 2.858, Cl10 3.378, H20 2.050, H24 2.050
Cl10: C6 3.378
O11: C21 2.279
C12: C2 2.920, H3 2.054, C14 2.919, H18 2.062
C14: C12 2.919, H17 2.058, C19 2.843, C23 2.918
C19: H13 2.055, C14 2.843, H16 2.058, O22 2.727
C21: C5 2.850, O11 2.279, O22 2.526
O22: C19 2.727, C21 2.526
C23: C2 2.918, H4 2.054, H7 2.061, C14 2.918

Double bond: O11=C21

SMILES: O=C(CCCl)OCC1CCC1

Atoms in the order of the SMILES: O11, C21, C5, C6, Cl10, O22, C19, C14, C23, C2, C12

---

atom x y z
C1 -0.944 -0.877 -2.786
H2 -3.818 0.710 1.332
H3 0.193 0.525 -3.781
C4 -2.441 5.183 -0.256
H5 2.408 3.332 3.479
H6 -4.273 4.554 -0.908
H7 1.883 -6.266 2.109
H8 -1.281 -2.495 -4.010
C9 1.827 10.706 -1.058
C10 0.850 8.319 -0.224
C11 -0.763 -9.950 0.341
C12 -2.039 1.143 2.269
H13 4.007 -2.958 0.171
H14 -2.599 8.675 -2.327
N15 0.323 -1.764 -0.515
O16 -0.680 -7.101 -3.168
H17 -2.750 -0.028 -2.317
H18 4.093 7.461 2.059
C19 -1.045 3.665 1.381
C20 0.055 -7.598 -1.040
C21 2.265 6.812 1.418
H22 -2.380 1.191 4.295
N23 1.687 -6.063 0.230
H24 -0.605 -11.548 -0.937
C25 -1.512 7.502 -1.058
O26 1.090 -1.799 3.662
C27 2.324 -3.627 -0.796
H28 0.343 -10.304 2.037
H29 2.695 -3.847 -2.802
C30 -0.103 -0.939 1.869
N31 2.618 12.631 -1.736
H32 -2.744 -9.746 0.858
C33 1.316 4.505 2.209

Bonds of each atom but hydrogen, with their lengths:
C1: H3 2.061, H8 2.057, N15 2.748, H17 2.050
C4: H6 2.044, C19 2.633, C25 2.624
C9: C10 2.711, N31 2.189
C10: C9 2.711, C21 2.640, C25 2.635
C11: C20 2.847, H24 2.052, H28 2.055, H32 2.057
C12: H2 2.057, C19 2.853, H22 2.055, C30 2.871
N15: C1 2.748, C27 2.748, C30 2.558
O16: C20 2.306
C19: C4 2.633, C12 2.853, C33 2.639
C20: C11 2.847, O16 2.306, N23 2.575
C21: C10 2.640, H18 2.043, C33 2.617
N23: H7 1.900, C20 2.575, C27 2.719
C25: C4 2.624, C10 2.635, H14 2.042
O26: C30 2.319
C27: H13 2.053, N15 2.748, N23 2.719, H29 2.052
C30: C12 2.871, N15 2.558, O26 2.319
N31: C9 2.189
C33: H5 2.045, C19 2.639, C21 2.617

Double bonds: O16=C20, O26=C30
Triple bond: C9#N31
Aromatic bonds: C4:C19, C4:C25, C10:C21, C10:C25, C19:C33, C21:C33

SMILES: CC(=O)NCN(C)C(=O)Cc1ccc(C#N)cc1

Atoms in the order of the SMILES: C11, C20, O16, N23, C27, N15, C1, C30, O26, C12, C19, C4, C25, C10, C9, N31, C21, C33

---

atom x y z
C1 -1.526 -1.613 3.710
Si2 -3.235 0.968 2.024
H3 -0.449 -0.498 -4.654
C4 0.327 -4.156 -3.065
C5 -5.566 -0.281 -0.288
C6 2.023 -5.622 -1.700
C7 3.146 -0.560 -2.791
H8 1.908 4.768 2.448
H9 -0.241 -0.863 5.136
O10 5.143 5.670 -0.873
H11 -6.184 2.204 5.431
C12 4.839 -2.054 -1.423
H13 5.619 -5.690 0.182
H14 -5.684 4.731 3.310
C15 1.874 3.247 1.054
C16 0.882 -1.639 -3.598
C17 -0.833 2.932 0.125
H18 5.629 2.352 -4.191
C19 4.286 -4.562 -0.875
H20 -2.864 -2.854 4.671
H21 -6.289 1.247 -1.464
H22 -1.429 -4.968 -3.723
C23 3.733 3.878 -1.029
H24 -4.697 -1.681 -1.523
H25 1.594 -7.575 -1.287
H26 -3.380 3.995 5.608
H27 6.611 -1.244 -0.791
H28 2.382 2.949 -4.649
O29 -1.511 3.996 -1.811
C30 3.766 2.160 -3.338
H31 -0.430 -2.759 2.392
H32 -7.158 -1.171 0.675
H33 2.477 1.514 1.998
C34 -4.758 3.184 4.308

Bonds of each atom but hydrogen, with their lengths:
C1: Si2 3.525, H9 2.061, H20 2.062, H31 2.062
Si2: C1 3.525, C5 3.513, C17 3.638, C34 3.528
C4: C6 2.625, C16 2.632, H22 2.043
C5: Si2 3.513, H21 2.059, H24 2.059, H32 2.063
C6: C4 2.625, C19 2.632, H25 2.042
C7: C12 2.640, C16 2.635, C30 2.843
O10: C23 2.286
C12: C7 2.640, C19 2.626, H27 2.048
C15: H8 2.063, C17 2.879, C23 2.862, H33 2.064
C16: H3 2.047, C4 2.632, C7 2.635
C17: Si2 3.638, C15 2.879, O29 2.311
C19: C6 2.632, C12 2.626, H13 2.041
C23: O10 2.286, C15 2.862, C30 2.878
O29: C17 2.311
C30: C7 2.843, H18 2.058, C23 2.878, H28 2.063
C34: Si2 3.528, H11 2.063, H14 2.061, H26 2.061

Double bonds: O10=C23, C17=O29
Aromatic bonds: C4:C6, C4:C16, C6:C19, C7:C12, C7:C16, C12:C19

SMILES: C[Si](C)(C)C(=O)CC(=O)Cc1ccccc1

Atoms in the order of the SMILES: C5, Si2, C1, C34, C17, O29, C15, C23, O10, C30, C7, C16, C4, C6, C19, C12

---

atom x y z
O1 2.257 -0.680 3.399
C2 -0.075 -0.484 -0.331
N3 -2.408 0.280 -3.763
H4 2.969 -2.994 0.294
C5 1.400 -2.174 1.359
H6 0.179 -3.715 1.995
C7 -0.650 2.005 -0.227
Br8 -3.598 5.332 -3.554
H9 -0.128 3.363 1.182
H10 3.255 -1.724 4.488
O11 -1.084 -1.557 -2.399
C12 -2.120 2.345 -2.444

Bonds of each atom but hydrogen, with their lengths:
O1: C5 2.670, H10 1.809
C2: C5 2.809, C7 2.557, O11 2.539
N3: O11 2.643, C12 2.467
C5: O1 2.670, C2 2.809, H4 2.066, H6 2.066
C7: C2 2.557, H9 2.025, C12 2.682
Br8: C12 3.513
O11: C2 2.539, N3 2.643
C12: N3 2.467, C7 2.682, Br8 3.513

Aromatic bonds: C2:C7, C2:O11, N3:O11, N3:C12, C7:C12

SMILES: OCc1cc(Br)no1

Atoms in the order of the SMILES: O1, C5, C2, C7, C12, Br8, N3, O11